**Conformers (calculated, gas phase, atoms numbered as in the SMILES, hydrogens last, from a machine-learned potential, ±0.4 kJ/mol)**

C[C@H]1CC[C@H](NN)[C@@H]([C@@H](O)C(=O)Nc2ccccc2)[C@H](N)C1

conformer: shape, energy above the lowest (kJ/mol)
- 1: C4-C5-N6-N7 74°; C5-N6-N7-H33 81°; C5-C8-C9-O10 -67°; C8-C9-O10-H37 37°; C8-C9-C11-O12 57°; hydrogen bond N13-H···O10 2.02 Å, 0.0
- 2: C4-C5-N6-N7 71°; C5-N6-N7-H33 81°; C5-C8-C9-O10 -74°; C8-C9-O10-H37 40°; C8-C9-C11-O12 47°; hydrogen bond N13-H···O10 2.02 Å, 6.2
- 3: C4-C5-N6-N7 -74°; C5-N6-N7-H33 149°; C5-C8-C9-O10 -70°; C8-C9-O10-H37 122°; C8-C9-C11-O12 -107°; hydrogen bond N7-H···O10 2.22 Å; hydrogen bond O10-H···O12 1.98 Å; hydrogen bond N13-H···N21 2.03 Å, 7.2
- 4: C4-C5-N6-N7 -58°; C5-N6-N7-H33 39°; C5-C8-C9-O10 -70°; C8-C9-O10-H37 58°; C8-C9-C11-O12 38°; hydrogen bond N13-H···O10 2.05 Å; hydrogen bond N21-H···O12 2.22 Å, 10.9
- 5: C4-C5-N6-N7 -80°; C5-N6-N7-H33 160°; C5-C8-C9-O10 -74°; C8-C9-O10-H37 10°; C8-C9-C11-O12 54°; hydrogen bond N13-H···O10 2.00 Å, 17.8

Cc1cccc(OCC(N)=O)c1

- 1: C5-C6-O7-C8 -174°; C6-O7-C8-C9 -78°; O7-C8-C9-N10 -21°; C8-C9-N10-H21 8°, 0.0
- 2: C5-C6-O7-C8 6°; C6-O7-C8-C9 -77°; O7-C8-C9-N10 -23°; C8-C9-N10-H21 177°, 0.0
- 3: C5-C6-O7-C8 0°; C6-O7-C8-C9 -179°; O7-C8-C9-N10 1°; C8-C9-N10-H21 -1°, 0.0
- 4: C5-C6-O7-C8 180°; C6-O7-C8-C9 -179°; O7-C8-C9-N10 1°; C8-C9-N10-H21 -1°, 0.1

C=C[C@H](OC=N)C(F)F

- 1: C1-C2-C3-O4 -127°; C2-C3-O4-C5 156°; C3-O4-C5-N6 3°; C2-C3-C7-F8 -66°, 0.0
- 2: C1-C2-C3-O4 3°; C2-C3-O4-C5 93°; C3-O4-C5-N6 -2°; C2-C3-C7-F8 -55°, 0.7
- 3: C1-C2-C3-O4 -121°; C2-C3-O4-C5 90°; C3-O4-C5-N6 1°; C2-C3-C7-F8 60°, 3.5
- 4: C1-C2-C3-O4 129°; C2-C3-O4-C5 152°; C3-O4-C5-N6 3°; C2-C3-C7-F8 -65°, 8.0
- 5: C1-C2-C3-O4 2°; C2-C3-O4-C5 83°; C3-O4-C5-N6 -7°; C2-C3-C7-F8 -172°, 12.4

NC[C@H](C=O)c1ccco1

- 1: H11-N1-C2-C3 76°; N1-C2-C3-C4 -65°; C2-C3-C4-O5 -3°; C2-C3-C6-C7 44°, 0.0
- 2: H11-N1-C2-C3 -75°; N1-C2-C3-C4 62°; C2-C3-C4-O5 8°; C2-C3-C6-C7 38°, 0.1
- 3: H11-N1-C2-C3 177°; N1-C2-C3-C4 -171°; C2-C3-C4-O5 9°; C2-C3-C6-C7 -110°, 0.2
- 4: H11-N1-C2-C3 175°; N1-C2-C3-C4 -173°; C2-C3-C4-O5 4°; C2-C3-C6-C7 47°, 3.2
- 5: H11-N1-C2-C3 -60°; N1-C2-C3-C4 180°; C2-C3-C4-O5 95°; C2-C3-C6-C7 -126°, 3.4

Cl[C@@H]1CC[C@H](c2ccccc2)CC1

- 1: C4-C5-C6-C7 -62°; Cl1 on C2 axial; C6 on C5 equatorial, 0.0
- 2: C4-C5-C6-C7 4°; Cl1 on C2 equatorial; C6 on C5 axial, 10.3
- 3: C4-C5-C6-C7 116°; Cl1 on C2 equatorial; C6 on C5 axial, 15.9
- 4: C4-C5-C6-C7 126°, 27.7
- 5: C4-C5-C6-C7 -62°, 29.1

Cl[C@@H]1CC[C@@H](c2ccccc2)CC1

- 1: C4-C5-C6-C7 62°; Cl1 on C2 equatorial; C6 on C5 equatorial, 0.0
- 2: C4-C5-C6-C7 -110°, 27.6